Conformers, calculated (isolated molecules, atoms numbered as in the SMILES, hydrogens last, ±0.1 kcal/mol):

CC(C)(C)CNS(=O)(=O)CC(F)(F)F

| conformer | shape | energy above the lowest (kcal/mol) |
| --- | --- | --- |
| 1 | C1-C2-C5-N6 63°; C2-C5-N6-S7 -149°; C5-N6-S7-O8 48°; N6-S7-C10-C11 -66°; S7-C10-C11-F12 172° | 0.00 |
| 2 | C1-C2-C5-N6 60°; C2-C5-N6-S7 108°; C5-N6-S7-O8 -15°; N6-S7-C10-C11 -67°; S7-C10-C11-F12 56° | 0.56 |
| 3 | C1-C2-C5-N6 60°; C2-C5-N6-S7 132°; C5-N6-S7-O8 12°; N6-S7-C10-C11 -70°; S7-C10-C11-F12 170° | 0.96 |
| 4 | C1-C2-C5-N6 -59°; C2-C5-N6-S7 -168°; C5-N6-S7-O8 -5°; N6-S7-C10-C11 -73°; S7-C10-C11-F12 172° | 1.25 |

CC(C)(C)CNS(=O)(=O)CC(N)=O

| conformer | shape | energy above the lowest (kcal/mol) |
| --- | --- | --- |
| 1 | C1-C2-C5-N6 -177°; C2-C5-N6-S7 -144°; C5-N6-S7-O8 51°; N6-S7-C10-C11 -52°; S7-C10-C11-N12 -65°; hydrogen bond N12-H···O9 2.20 Å | 0.00 |
| 2 | C1-C2-C5-N6 59°; C2-C5-N6-S7 153°; C5-N6-S7-O8 178°; N6-S7-C10-C11 61°; S7-C10-C11-N12 105° | 0.31 |
| 3 | C1-C2-C5-N6 -57°; C2-C5-N6-S7 -141°; C5-N6-S7-O8 -149°; N6-S7-C10-C11 57°; S7-C10-C11-N12 53°; hydrogen bond N12-H···O8 2.08 Å | 0.56 |
| 4 | C1-C2-C5-N6 -179°; C2-C5-N6-S7 -161°; C5-N6-S7-O8 -27°; N6-S7-C10-C11 54°; S7-C10-C11-N12 55°; hydrogen bond N12-H···O9 2.11 Å | 0.68 |
| 5 | C1-C2-C5-N6 58°; C2-C5-N6-S7 154°; C5-N6-S7-O8 10°; N6-S7-C10-C11 60°; S7-C10-C11-N12 51°; hydrogen bond N12-H···O8 2.10 Å | 1.09 |

CC(C)(C)CNS(=O)(=O)CCN

| conformer | shape | energy above the lowest (kcal/mol) |
| --- | --- | --- |
| 1 | C1-C2-C5-N6 -62°; C2-C5-N6-S7 149°; C5-N6-S7-O8 -176°; N6-S7-C10-C11 71°; S7-C10-C11-N12 -67°; hydrogen bond N6-H···N12 2.30 Å | 0.00 |
| 2 | C1-C2-C5-N6 59°; C2-C5-N6-S7 134°; C5-N6-S7-O8 -179°; N6-S7-C10-C11 -171°; S7-C10-C11-N12 79°; hydrogen bond N12-H···O9 2.25 Å | 1.34 |
| 3 | C1-C2-C5-N6 -59°; C2-C5-N6-S7 -158°; C5-N6-S7-O8 -155°; N6-S7-C10-C11 70°; S7-C10-C11-N12 78°; hydrogen bond N12-H···O8 2.24 Å | 1.38 |
| 4 | C1-C2-C5-N6 63°; C2-C5-N6-S7 -158°; C5-N6-S7-O8 -156°; N6-S7-C10-C11 -171°; S7-C10-C11-N12 80°; hydrogen bond N12-H···O9 2.24 Å | 1.51 |
| 5 | C1-C2-C5-N6 179°; C2-C5-N6-S7 177°; C5-N6-S7-O8 -161°; N6-S7-C10-C11 62°; S7-C10-C11-N12 -82° | 1.77 |

CC(C)(C)CNS(=O)(=O)CCO

| conformer | shape | energy above the lowest (kcal/mol) |
| --- | --- | --- |
| 1 | C1-C2-C5-N6 63°; C2-C5-N6-S7 -132°; C5-N6-S7-O8 178°; N6-S7-C10-C11 167°; S7-C10-C11-O12 -75°; hydrogen bond O12-H···O9 2.07 Å | 0.00 |
| 2 | C1-C2-C5-N6 -63°; C2-C5-N6-S7 163°; C5-N6-S7-O8 4°; N6-S7-C10-C11 68°; S7-C10-C11-O12 71°; hydrogen bond O12-H···O8 2.02 Å | 0.28 |
| 3 | C1-C2-C5-N6 -63°; C2-C5-N6-S7 147°; C5-N6-S7-O8 -178°; N6-S7-C10-C11 169°; S7-C10-C11-O12 -74°; hydrogen bond O12-H···O8 2.09 Å | 0.36 |
| 4 | C1-C2-C5-N6 -60°; C2-C5-N6-S7 -178°; C5-N6-S7-O8 28°; N6-S7-C10-C11 -58°; S7-C10-C11-O12 77° | 0.37 |
| 5 | C1-C2-C5-N6 60°; C2-C5-N6-S7 134°; C5-N6-S7-O8 144°; N6-S7-C10-C11 -171°; S7-C10-C11-O12 74°; hydrogen bond O12-H···O8 2.10 Å | 0.55 |